# Computed electron affinities of radicals (isolated molecules, 298.15 K, ±1.8 kJ/mol)

radical,anion,electron affinity (kJ/mol)
[CH2]C(=O)C=C=C,C=C=CC([CH2-])=O,184